Tautomeric equilibria (computed, isolated molecules, 298.15 K, from a machine-learned potential, ±2 kJ/mol)

tautomer A: tautomer B; ΔH (A to B) (kJ/mol); ΔG (A to B) (kJ/mol)
CCC=CC(C=O)=CC(C)=O: C=CC=CC(C=O)CC(C)=O; -2.5; -2.4
C=C(O)C=C(C=O)C=CCC: C=CC=CC(C=O)CC(C)=O; -35.3; -39.3
CC=CCC(C=O)=CC(C)=O: C=CC=CC(C=O)CC(C)=O; -10.9; -10.0
C=C(O)CC(C=O)=CC=CC: C=CC=CC(C=O)CC(C)=O; -12.0; -17.6